Distorted molecules: calculated positions (bohr), displacements from the relaxed shape (bohr), forces (hartree/bohr, ±0.00018) and work on the way back, half of force times distance (hartree); atoms in the order of the SMILES, hydrogens last

OB(O)C/C=C\c1ccccc1:

23
positions, displacements, forces, work
O 1.809 -5.118 2.156 0.000 0.000 0.000 -0.0004 0.0004 -0.0005 0.0000
B 3.633 -4.072 0.663 0.000 0.000 0.000 0.0002 -0.0002 0.0013 0.0000
O 6.096 -4.432 1.304 0.000 0.000 0.000 -0.0004 0.0001 -0.0007 0.0000
C 2.988 -2.407 -1.734 0.000 0.000 0.000 0.0168 0.0163 0.0147 0.0000
C 0.381 -2.606 -2.563 0.029 0.162 0.123 0.0063 -0.0938 -0.0646 0.0115
C -1.694 -1.346 -2.212 0.000 0.000 0.000 -0.0307 0.0380 0.0188 0.0000
C -1.862 0.990 -0.709 0.000 0.000 0.000 -0.0060 0.0043 0.0014 0.0000
C -0.483 1.408 1.507 0.000 0.000 0.000 -0.0004 -0.0004 -0.0004 0.0000
C -0.728 3.659 2.839 0.000 0.000 0.000 -0.0001 0.0003 -0.0005 0.0000
C -2.357 5.535 1.987 0.000 0.000 0.000 0.0000 0.0005 0.0005 0.0000
C -3.766 5.134 -0.195 0.000 0.000 0.000 0.0001 -0.0006 -0.0007 0.0000
C -3.529 2.878 -1.515 0.000 0.000 0.000 0.0003 0.0013 0.0011 0.0000
H 0.140 -4.772 1.527 0.000 0.000 0.000 0.0004 -0.0003 0.0003 0.0000
H 6.259 -5.427 2.811 0.000 0.000 0.000 0.0000 0.0000 -0.0001 0.0000
H 3.322 -0.432 -1.226 0.000 0.000 0.000 0.0068 0.0006 0.0030 0.0000
H 4.341 -2.857 -3.224 0.000 0.000 0.000 -0.0036 -0.0005 -0.0016 0.0000
H 0.061 -4.394 -3.898 0.000 0.000 0.000 0.0074 0.0369 0.0281 0.0000
H -3.438 -1.886 -3.143 0.000 0.000 0.000 0.0034 -0.0026 -0.0006 0.0000
H 0.743 -0.050 2.242 0.000 0.000 0.000 0.0000 -0.0001 0.0002 0.0000
H 0.344 3.937 4.554 0.000 0.000 0.000 0.0002 0.0001 0.0002 0.0000
H -2.544 7.284 3.025 0.000 0.000 0.000 0.0000 -0.0003 -0.0001 0.0000
H -5.053 6.571 -0.865 0.000 0.000 0.000 -0.0001 0.0002 0.0001 0.0000
H -4.634 2.570 -3.208 0.000 0.000 0.000 -0.0002 0.0000 -0.0001 0.0000

Sum of the work: 0.0115 hartree. Energy above the relaxed shape: 0.0122 hartree

C#C[C@H](/C=C\Oc1ccccc1)OC=C:

27
positions, displacements, forces, work
C 3.132 -8.804 0.993 -0.056 0.069 0.071 0.0242 -0.1533 -0.0307 0.0071
C 2.707 -6.691 1.350 -0.175 -0.034 0.013 -0.0076 0.1232 0.0175 0.0013
C 2.511 -3.907 1.757 0.017 0.043 0.002 -0.0353 -0.0310 -0.0144 0.0010
C 3.226 -2.491 -0.650 -0.030 -0.029 -0.116 0.0041 -0.0123 0.0369 0.0020
C 1.754 -0.996 -1.960 0.057 0.013 -0.097 -0.0332 -0.0062 0.0156 0.0017
O -0.841 -0.902 -1.269 -0.020 -0.042 0.035 0.0359 -0.0020 -0.0174 0.0006
C -1.980 1.285 -1.894 0.039 -0.093 -0.011 0.0114 0.0699 -0.0124 0.0030
C -4.538 1.243 -2.457 0.048 0.017 -0.038 -0.0177 0.0276 -0.0012 0.0002
C -5.952 3.413 -2.910 -0.035 -0.009 0.040 0.0720 0.0292 0.0034 0.0013
C -4.458 5.874 -2.920 0.236 0.122 0.037 -0.2515 -0.0521 -0.0457 0.0337
C -2.178 5.900 -2.584 -0.045 0.025 -0.183 0.2040 -0.0128 0.0474 0.0091
C -0.757 3.679 -2.017 0.019 -0.011 -0.170 -0.0100 -0.0387 0.0147 0.0011
O 4.005 -3.331 3.878 -0.003 -0.063 -0.009 0.0038 -0.0069 -0.0087 -0.0003
C 3.317 -1.249 5.096 -0.068 -0.167 0.017 -0.0168 0.0801 0.0180 0.0060
C 1.431 0.557 4.511 -0.089 0.033 -0.037 0.0864 -0.0838 0.0292 0.0058
H 3.455 -10.870 0.539 -0.001 -0.040 -0.033 -0.0070 0.0436 0.0114 0.0011
H 0.477 -3.650 2.261 -0.028 -0.033 0.071 0.0144 0.0079 -0.0061 0.0005
H 5.151 -2.639 -1.147 -0.047 -0.013 -0.006 0.0181 -0.0020 -0.0074 0.0004
H 2.473 0.071 -3.526 0.175 0.008 -0.027 -0.0103 0.0057 -0.0073 0.0008
H -5.334 -0.540 -2.471 0.160 0.062 -0.055 -0.0227 -0.0334 -0.0008 0.0028
H -7.894 3.320 -3.384 0.018 0.010 -0.014 -0.0138 0.0019 -0.0016 0.0001
H -5.564 7.512 -3.447 0.171 0.056 -0.070 0.0021 0.0033 0.0056 -0.0001
H -1.218 7.659 -2.383 -0.042 -0.020 -0.006 0.0107 0.0098 -0.0059 0.0003
H 1.156 3.696 -1.309 -0.046 -0.094 0.041 0.0039 0.0092 -0.0053 0.0006
H 4.715 -0.789 6.626 0.053 -0.017 -0.018 -0.0188 -0.0096 -0.0143 0.0003
H 1.343 2.095 5.694 0.046 -0.058 -0.059 -0.0073 0.0314 0.0203 0.0017
H 0.347 0.182 2.981 0.128 -0.111 -0.016 -0.0390 0.0013 -0.0409 0.0022

Sum of the work: 0.0844 hartree. Energy above the relaxed shape: 0.0813 hartree

CO[C@](O)(CCCl)c1cccs1:

23
positions, displacements, forces, work
C -3.190 -1.966 -2.657 0.000 0.000 0.000 0.0269 0.0083 0.0155 0.0000
O -2.220 -1.555 -0.026 0.305 0.082 0.048 -0.1868 -0.0540 -0.0482 0.0319
C 0.021 -0.960 0.336 0.000 0.000 0.000 0.1139 0.0371 0.0161 0.0000
O 1.696 -2.676 -0.786 0.000 0.000 0.000 0.0190 -0.0073 -0.0041 0.0000
C 0.312 -0.846 3.217 0.000 0.000 0.000 0.0112 0.0030 0.0069 0.0000
C -0.709 -3.104 4.645 0.000 0.000 0.000 0.0006 0.0006 -0.0014 0.0000
Cl 1.098 -5.938 4.117 0.000 0.000 0.000 -0.0002 -0.0004 0.0005 0.0000
C 0.616 1.576 -0.820 0.000 0.000 0.000 0.0150 0.0064 -0.0016 0.0000
C 2.715 2.262 -2.153 0.000 0.000 0.000 -0.0006 0.0022 0.0001 0.0000
C 2.669 4.848 -2.897 0.000 0.000 0.000 0.0006 -0.0003 -0.0007 0.0000
C 0.534 6.057 -2.108 0.000 0.000 0.000 -0.0004 0.0015 -0.0004 0.0000
S -1.433 4.075 -0.470 0.000 0.000 0.000 0.0000 0.0000 0.0004 0.0000
H -5.186 -2.439 -2.670 0.000 0.000 0.000 0.0020 0.0015 0.0134 0.0000
H -2.102 -3.492 -3.505 0.000 0.000 0.000 -0.0008 0.0014 0.0014 0.0000
H -2.886 -0.234 -3.731 0.000 0.000 0.000 -0.0003 -0.0012 0.0006 0.0000
H 1.717 -4.185 0.235 0.000 0.000 0.000 0.0003 0.0010 -0.0008 0.0000
H 2.299 -0.530 3.650 0.000 0.000 0.000 0.0002 0.0000 0.0019 0.0000
H -0.745 0.795 3.883 0.000 0.000 0.000 -0.0001 0.0002 -0.0001 0.0000
H -2.628 -3.538 4.077 0.000 0.000 0.000 -0.0004 -0.0002 0.0001 0.0000
H -0.628 -2.776 6.666 0.000 0.000 0.000 -0.0001 0.0001 0.0002 0.0000
H 4.215 0.949 -2.577 0.000 0.000 0.000 -0.0003 0.0000 0.0004 0.0000
H 4.146 5.757 -3.968 0.000 0.000 0.000 -0.0001 0.0003 -0.0002 0.0000
H 0.000 7.998 -2.411 0.000 0.000 0.000 0.0001 -0.0004 0.0000 0.0000

Sum of the work: 0.0319 hartree. Energy above the relaxed shape: 0.0277 hartree

CC(C)C[C@H](F)S(C)(=O)=O:

23
positions, displacements, forces, work
C 4.009 -2.218 -0.210 -0.016 -0.038 -0.037 -0.0096 0.0052 0.0416 0.0008
C 1.265 -2.984 -0.586 -0.019 -0.020 -0.007 0.0102 0.0128 -0.0023 0.0002
C 1.106 -4.805 -2.748 0.023 0.032 0.008 -0.0134 -0.0278 -0.0073 0.0006
C -0.421 -0.682 -1.137 0.001 0.011 -0.016 0.0233 -0.0089 0.0040 0.0001
C -0.587 1.076 1.033 0.046 -0.030 -0.042 -0.0286 0.0117 0.0143 0.0011
F -1.761 -0.094 3.131 -0.026 -0.035 -0.002 0.0124 0.0085 -0.0148 0.0003
S -2.591 3.780 0.146 -0.006 0.014 -0.065 -0.0440 -0.0593 0.0682 0.0025
C -2.929 5.395 3.072 0.007 -0.006 -0.020 -0.0389 -0.0075 -0.0052 0.0001
O -5.033 2.813 -0.540 -0.020 -0.036 0.009 0.0074 0.0059 -0.0031 0.0002
O -1.129 5.217 -1.457 -0.043 -0.044 0.022 0.0432 0.0479 -0.0572 0.0026
H 4.246 -0.962 1.468 -0.010 -0.022 0.015 -0.0025 -0.0080 -0.0108 0.0000
H 5.209 -3.829 0.156 0.003 0.006 0.012 0.0025 -0.0054 -0.0030 0.0000
H 4.662 -1.199 -1.776 -0.085 -0.003 0.060 0.0126 0.0128 -0.0259 0.0013
H 0.616 -3.880 1.132 0.020 0.003 -0.004 -0.0050 -0.0034 0.0041 0.0001
H -0.860 -5.516 -2.978 -0.001 -0.055 0.051 0.0109 0.0068 -0.0019 0.0002
H 1.732 -3.982 -4.543 0.004 -0.009 -0.028 -0.0013 -0.0003 0.0042 0.0001
H 2.247 -6.518 -2.376 -0.003 -0.021 0.027 -0.0022 0.0097 -0.0024 0.0001
H -2.258 -1.337 -1.570 0.069 -0.011 0.025 -0.0223 -0.0045 -0.0061 0.0008
H 0.307 0.367 -2.753 0.003 0.006 -0.010 0.0009 -0.0002 -0.0021 0.0000
H 1.176 1.919 1.617 -0.002 0.031 -0.055 0.0065 -0.0017 0.0050 0.0002
H -3.921 4.122 4.414 -0.016 -0.066 -0.018 0.0065 0.0098 -0.0104 0.0003
H -1.146 5.925 3.777 -0.060 -0.043 -0.002 0.0220 0.0078 0.0069 0.0008
H -4.122 7.073 2.639 -0.048 0.017 -0.012 0.0094 -0.0120 0.0040 0.0004

Sum of the work: 0.0128 hartree. Energy above the relaxed shape: 0.0125 hartree

C[S@](=O)[C@@H](N)CS:

16
positions, displacements, forces, work
C 2.477 -0.241 -3.585 -0.138 0.017 0.055 0.0894 0.1055 -0.0419 0.0064
S 2.290 1.771 -0.889 0.230 0.045 0.060 -0.1686 0.0696 -0.1011 0.0209
O 3.977 1.272 0.982 0.001 0.269 0.001 0.1343 -0.0530 0.1175 0.0070
C -0.808 0.217 0.531 0.075 0.077 0.376 -0.0536 0.0876 -0.1824 0.0329
N -0.511 -1.966 1.506 -0.194 0.282 0.202 0.1041 -0.1818 0.0396 0.0317
C -2.189 1.618 2.336 -0.113 -0.311 0.275 0.0608 0.1954 0.0112 0.0323
S -5.334 1.209 2.895 -0.165 0.330 -0.176 0.0098 -0.0893 0.0391 0.0190
H 1.258 -0.094 -5.149 0.115 -0.159 -0.107 -0.0234 0.0084 -0.0081 0.0016
H 2.792 -1.919 -2.970 0.126 0.306 0.072 0.0141 -0.1192 0.0345 0.0161
H 4.655 0.383 -4.486 0.210 0.102 -0.083 -0.0612 -0.0160 0.0251 0.0083
H -2.108 0.094 -1.607 0.010 0.187 -0.130 0.0316 0.0019 0.0609 0.0036
H -0.066 -3.393 0.151 -0.012 0.229 0.144 -0.0150 0.0219 0.0224 -0.0042
H 1.325 -1.935 2.470 0.016 0.139 0.153 -0.0398 -0.0001 -0.0055 0.0007
H -2.371 3.977 1.412 -0.013 0.191 0.193 0.0085 -0.0603 0.0195 0.0039
H -0.490 2.286 3.823 0.337 0.143 0.139 -0.0547 -0.0253 -0.0138 0.0120
H -4.356 -1.640 3.807 0.053 -0.207 0.056 -0.0362 0.0547 -0.0171 0.0071

Sum of the work: 0.1994 hartree. Energy above the relaxed shape: 0.2183 hartree